Acidities, computed (isolated molecules, 298.15 K, machine-learned potential, ±2 kJ/mol):

**CC(C)C(Cl)NC(=O)c1ccccc1**

ion formed,atom,deprotonation enthalpy (kJ/mol)
CC(C)C(Cl)[N-]C(=O)c1ccccc1,N,1427

**C#CC1CCN(C(=O)O)CC1**

ion formed,atom,deprotonation enthalpy (kJ/mol)
C#CC1CCN(C(=O)[O-])CC1,O,1432
[C-]#CC1CCN(C(=O)O)CC1,C,1556

**COC(=O)C=C=CCCC#N**

ion formed,atom,deprotonation enthalpy (kJ/mol)
COC(=O)C=C=CC[CH-]C#N,C,1539